Bond strengths (calculated, gas phase, 298.15 K)

COc1ccc(S(C)(=O)=O)nc1 (±0.5 kcal/mol)

| bond | radicals formed | bond dissociation enthalpy (kcal/mol) |
| --- | --- | --- |
| C-H | COc1c[c]c(S(C)(=O)=O)nc1 + hydrogen atom ([H]) | 115.3 |
| C-H | COc1[c]cc(S(C)(=O)=O)nc1 + hydrogen atom ([H]) | 112.6 |
| C-H | COc1[c]nc(S(C)(=O)=O)cc1 + hydrogen atom ([H]) | 107.2 |
| C-H | [CH2]S(=O)(=O)c1ccc(OC)cn1 + hydrogen atom ([H]) | 104.7 |
| C-O | methoxy radical (C[O]) + CS(=O)(=O)c1cc[c]cn1 | 103.1 |
| C-H | [CH2]Oc1ccc(S(C)(=O)=O)nc1 + hydrogen atom ([H]) | 98.8 |
| C-S | COc1cc[c]nc1 + C[S](=O)=O | 78.3 |
| C-S | COc1ccc([S](=O)=O)nc1 + methyl radical ([CH3]) | 73.0 |
| C-O | methyl radical ([CH3]) + CS(=O)(=O)c1ccc([O])cn1 | 68.6 |

CN(C)c1coc([N+](=O)[O-])n1 (±0.5 kcal/mol)

| bond | radicals formed | bond dissociation enthalpy (kcal/mol) |
| --- | --- | --- |
| C-H | CN(C)c1[c]oc([N+](=O)[O-])n1 + hydrogen atom ([H]) | 114.5 |
| C-N | C[N]C + O=[N+]([O-])c1n[c]co1 | 105.8 |
| C-H | [CH2]N(C)c1coc([N+](=O)[O-])n1 + hydrogen atom ([H]) | 92.7 |
| C-N | methyl radical ([CH3]) + C[N]c1coc([N+](=O)[O-])n1 | 71.8 |
| C-N | CN(C)c1co[c]n1 + O=[N+][O-] | 69.3 |

NC(=O)N1CCC(Cc2ccccc2)CC1 (±0.6 kcal/mol)

| bond | radicals formed | bond dissociation enthalpy (kcal/mol) |
| --- | --- | --- |
| C-H | NC(=O)N1CCC(Cc2cc[c]cc2)CC1 + hydrogen atom ([H]) | 112.9 |
| C-H | NC(=O)N1CCC(Cc2[c]cccc2)CC1 + hydrogen atom ([H]) | 112.6 |
| C-H | NC(=O)N1CCC(Cc2c[c]ccc2)CC1 + hydrogen atom ([H]) | 112.5 |
| N-H | [NH]C(=O)N1CCC(Cc2ccccc2)CC1 + hydrogen atom ([H]) | 106.4 |
| C-C | [CH2]C1CCN(C(N)=O)CC1 + phenyl radical ([c]1ccccc1) | 103.9 |
| C-H | NC(=O)N1C[CH]C(Cc2ccccc2)CC1 + hydrogen atom ([H]) | 100.9 |
| C-H | NC(=O)N1CC[C](Cc2ccccc2)CC1 + hydrogen atom ([H]) | 97.7 |
| C-N | amino radical ([NH2]) + O=[C]N1CCC(Cc2ccccc2)CC1 | 94.3 |
| C-H | NC(=O)N1[CH]CC(Cc2ccccc2)CC1 + hydrogen atom ([H]) | 94.1 |
| C-N | N[C]=O + c1ccc(CC2CC[N]CC2)cc1 | 89.8 |
| C-H | NC(=O)N1CCC([CH]c2ccccc2)CC1 + hydrogen atom ([H]) | 89.2 |
| C-C | NC(=O)N1CC[CH]CC1 + benzyl radical ([CH2]c1ccccc1) | 77.6 |

CCOC(=O)C(O)C(N)=O (±0.5 kcal/mol)

| bond | radicals formed | bond dissociation enthalpy (kcal/mol) |
| --- | --- | --- |
| N-H | CCOC(=O)C(O)C([NH])=O + hydrogen atom ([H]) | 115.3 |
| O-H | CCOC(=O)C([O])C(N)=O + hydrogen atom ([H]) | 109.9 |
| C-H | [CH2]COC(=O)C(O)C(N)=O + hydrogen atom ([H]) | 103.3 |
| C-N | CCOC(=O)C(O)[C]=O + amino radical ([NH2]) | 102.5 |
| C-O | CC[O] + NC(=O)C(O)[C]=O | 100.7 |
| C-H | C[CH]OC(=O)C(O)C(N)=O + hydrogen atom ([H]) | 98.7 |
| C-C | methyl radical ([CH3]) + [CH2]OC(=O)C(O)C(N)=O | 91.8 |
| C-O | ethyl radical ([CH2]C) + NC(=O)C(O)C([O])=O | 91.7 |
| C-O | CCOC(=O)[CH]C(N)=O + hydroxyl radical ([OH]) | 87.4 |
| C-C | CCO[C]=O + NC(=O)[CH]O | 77.9 |
| C-H | CCOC(=O)[C](O)C(N)=O + hydrogen atom ([H]) | 77.8 |
| C-C | CCOC(=O)[CH]O + N[C]=O | 72.6 |

CC(C)N(C(=O)Nc1ccccc1)c1ccc2ccncc2c1 (±0.8 kcal/mol)

| bond | radicals formed | bond dissociation enthalpy (kcal/mol) |
| --- | --- | --- |
| C-H | CC(C)N(C(=O)Nc1ccccc1)c1[c]c2cnccc2cc1 + hydrogen atom ([H]) | 114.7 |
| C-H | CC(C)N(C(=O)Nc1ccccc1)c1[c]cc2ccncc2c1 + hydrogen atom ([H]) | 113.8 |
| C-H | CC(C)N(C(=O)Nc1ccccc1)c1ccc2[c]cncc2c1 + hydrogen atom ([H]) | 113.7 |
| C-H | CC(C)N(C(=O)Nc1cc[c]cc1)c1ccc2ccncc2c1 + hydrogen atom ([H]) | 113.4 |
| C-H | CC(C)N(C(=O)Nc1ccccc1)c1c[c]c2ccncc2c1 + hydrogen atom ([H]) | 113.4 |
| C-H | CC(C)N(C(=O)Nc1[c]cccc1)c1ccc2ccncc2c1 + hydrogen atom ([H]) | 113.0 |
| C-H | CC(C)N(C(=O)Nc1c[c]ccc1)c1ccc2ccncc2c1 + hydrogen atom ([H]) | 112.4 |
| C-H | CC(C)N(C(=O)Nc1ccccc1)c1ccc2c[c]ncc2c1 + hydrogen atom ([H]) | 109.0 |
| C-N | CC(C)N(C([NH])=O)c1ccc2ccncc2c1 + phenyl radical ([c]1ccccc1) | 106.8 |
| C-H | CC(C)N(C(=O)Nc1ccccc1)c1ccc2ccn[c]c2c1 + hydrogen atom ([H]) | 106.2 |
| C-H | [CH2]C(C)N(C(=O)Nc1ccccc1)c1ccc2ccncc2c1 + hydrogen atom ([H]) | 102.2 |
| C-N | CC(C)[N]C(=O)Nc1ccccc1 + [c]1ccc2ccncc2c1 | 98.2 |
| C-H | C[C](C)N(C(=O)Nc1ccccc1)c1ccc2ccncc2c1 + hydrogen atom ([H]) | 94.8 |
| N-H | CC(C)N(C(=O)[N]c1ccccc1)c1ccc2ccncc2c1 + hydrogen atom ([H]) | 93.0 |
| C-C | methyl radical ([CH3]) + C[CH]N(C(=O)Nc1ccccc1)c1ccc2ccncc2c1 | 83.7 |
| C-N | CC(C)N([C]=O)c1ccc2ccncc2c1 + [NH]c1ccccc1 | 81.0 |
| C-N | CC(C)[N]c1ccc2ccncc2c1 + O=[C]Nc1ccccc1 | 78.0 |
| C-N | isopropyl radical (C[CH]C) + O=C([N]c1ccc2ccncc2c1)Nc1ccccc1 | 72.4 |

C[SiH2]C (±0.4 kcal/mol)

| bond | radicals formed | bond dissociation enthalpy (kcal/mol) |
| --- | --- | --- |
| C-H | [CH2][SiH2]C + hydrogen atom ([H]) | 101.4 |
| Si-H | C[SiH]C + hydrogen atom ([H]) | 93.7 |
| C-Si | methyl radical ([CH3]) + C[SiH2] | 90.4 |